**Bond lengths and angles of O=C(OC1CCCC1)n1cncn1, computed (gas phase, atoms numbered as in the SMILES, hydrogens last)**

bond: length (Å)
- O1=C2: 1.201
- C2-O3: 1.314
- O3-C4: 1.458
- C4-C5: 1.532
- C5-C6: 1.546
- C6-C7: 1.534
- C7-C8: 1.527
- C2-N9: 1.411
- N9:C10: 1.359
- C10:N11: 1.308
- N11:C12: 1.370
- C12:N13: 1.313
- C8-C4: 1.517
- N13:N9: 1.362
- C4-H14: 1.086
- C5-H15: 1.088
- C5-H16: 1.089
- C6-H17: 1.088
- C6-H18: 1.090
- C7-H19: 1.088
- C7-H20: 1.090
- C8-H21: 1.092
- C8-H22: 1.088
- C10-H23: 1.075
- C12-H24: 1.075

angle: value (degrees)
- O1-C2-O3: 128.0
- O1-C2-N9: 121.0
- O3-C2-N9: 111.0
- C2-O3-C4: 115.0
- O3-C4-C5: 110.1
- O3-C4-C8: 105.2
- C5-C4-C8: 105.2
- C4-C5-C6: 105.9
- C5-C6-C7: 105.3
- C6-C7-C8: 103.0
- C7-C8-C4: 103.0
- C2-N9-C10: 125.6
- C2-N9-N13: 124.7
- C10-N9-N13: 109.8